Calculated positions (bohr), relaxed molecules. Atoms in the order of the SMILES, hydrogens last

atom x y z
C1 0.157 -2.746 2.975
Si2 -0.807 0.193 1.305
C3 -3.180 -0.522 -1.197
C4 -2.063 2.590 3.564
C5 2.118 1.619 -0.221
C6 3.047 -0.005 -2.308
O7 4.363 -1.854 -2.078
N8 2.078 0.813 -4.706
N9 2.739 -0.634 -6.450
N10 3.249 -1.834 -8.124
H11 1.153 -4.017 1.693
H12 1.422 -2.327 4.549
H13 -1.484 -3.743 3.726
H14 -2.488 -1.970 -2.492
H15 -3.628 1.153 -2.311
H16 -4.927 -1.215 -0.352
H17 -3.702 1.850 4.571
H18 -2.646 4.307 2.585
H19 -0.646 3.108 4.967
H20 3.583 1.735 1.224
H21 1.666 3.502 -0.920

Bonds of each atom but hydrogen, with their lengths:
C1: Si2 3.515, H11 2.062, H12 2.062, H13 2.062
Si2: C1 3.515, C3 3.522, C4 3.525, C5 3.594
C3: Si2 3.522, H14 2.062, H15 2.061, H16 2.061
C4: Si2 3.525, H17 2.061, H18 2.061, H19 2.060
C5: Si2 3.594, C6 2.803, H20 2.061, H21 2.059
C6: C5 2.803, O7 2.281, N8 2.713
O7: C6 2.281
N8: C6 2.713, N9 2.361
N9: N8 2.361, N10 2.122
N10: N9 2.122

Double bonds: C6=O7, N8=N9, N9=N10

SMILES: C[Si](C)(C)CC(=O)N=[N+]=[N-]


atom x y z
O1 -1.708 -3.689 5.399
B2 -2.126 -5.059 3.270
O3 -3.348 -7.313 3.385
C4 -1.192 -4.030 0.627
O5 -0.026 -1.645 1.051
C6 0.912 -0.530 -1.184
C7 2.021 2.014 -0.553
C8 2.633 3.564 -2.957
C9 0.081 4.952 -2.642
C10 -0.010 4.004 0.122
H11 -0.827 -2.160 4.960
H12 -3.820 -7.741 5.082
H13 -2.773 -3.836 -0.699
H14 0.151 -5.346 -0.247
H15 2.350 -1.759 -2.031
H16 -0.630 -0.329 -2.560
H17 3.552 1.770 0.801
H18 4.231 4.823 -2.661
H19 2.934 2.507 -4.698
H20 0.073 6.985 -2.939
H21 -1.400 4.113 -3.795
H22 0.716 5.416 1.431
H23 -1.798 3.283 0.837

Bonds of each atom but hydrogen, with their lengths:
O1: B2 2.566, H11 1.818
B2: O1 2.566, O3 2.567, C4 2.986
O3: B2 2.567, H12 1.813
C4: B2 2.986, O5 2.688, H13 2.073, H14 2.073
O5: C4 2.688, C6 2.668
C6: O5 2.668, C7 2.846, H15 2.073, H16 2.076
C7: C6 2.846, C8 2.925, C10 2.922, H17 2.058
C8: C7 2.925, C9 2.922, H18 2.056, H19 2.059
C9: C8 2.922, C10 2.923, H20 2.055, H21 2.056
C10: C7 2.922, C9 2.923, H22 2.058, H23 2.056

SMILES: OB(O)COCC1CCC1


atom x y z
C1 -6.161 -2.801 1.719
O2 -3.626 -3.484 1.057
C3 -2.012 -1.536 0.949
O4 -2.608 0.623 1.355
C5 0.596 -2.429 0.232
C6 2.617 -0.472 0.786
O7 3.963 -0.741 2.643
N8 2.896 1.480 -0.858
C9 1.088 2.145 -2.800
C10 4.682 3.456 -0.210
H11 -6.944 -1.521 0.317
H12 -7.209 -4.559 1.761
H13 -6.193 -1.890 3.559
H14 1.053 -4.089 1.351
H15 0.559 -3.005 -1.746
H16 -0.245 3.564 -2.124
H17 2.109 2.897 -4.422
H18 0.026 0.506 -3.421
H19 5.607 4.116 -1.926
H20 6.070 2.696 1.088
H21 3.724 5.048 0.687

Bonds of each atom but hydrogen, with their lengths:
C1: O2 2.708, H11 2.054, H12 2.047, H13 2.053
O2: C1 2.708, C3 2.532
C3: O2 2.532, O4 2.276, C5 2.848
O4: C3 2.276
C5: C3 2.848, C6 2.867, H14 2.053, H15 2.060
C6: C5 2.867, O7 2.309, N8 2.567
O7: C6 2.309
N8: C6 2.567, C9 2.735, C10 2.741
C9: N8 2.735, H16 2.061, H17 2.059, H18 2.049
C10: N8 2.741, H19 2.058, H20 2.047, H21 2.063

Double bonds: C3=O4, C6=O7

SMILES: COC(=O)CC(=O)N(C)C


atom x y z
O1 4.918 10.402 -1.337
N2 2.763 11.018 -1.900
O3 2.089 13.173 -2.420
C4 0.805 9.103 -1.985
C5 1.345 6.697 -1.445
C6 -0.545 4.731 -1.504
C7 -0.099 2.260 -1.029
C8 2.352 1.159 -0.512
C9 2.782 -1.260 0.162
C10 0.886 -3.214 0.699
C11 1.328 -5.686 -0.138
C12 -0.404 -7.596 0.315
C13 -2.578 -7.015 1.657
N14 -4.421 -9.028 2.157
O15 -3.946 -11.137 1.348
O16 -6.318 -8.467 3.349
C17 -3.056 -4.608 2.568
C18 -1.311 -2.712 2.083
H19 -1.008 9.864 -2.507
H20 3.277 6.264 -0.942
H21 -2.457 5.302 -1.957
H22 -1.693 0.980 -1.114
H23 3.997 2.340 -0.796
H24 4.732 -1.875 0.280
H25 3.040 -6.101 -1.172
H26 -0.100 -9.502 -0.341
H27 -4.748 -4.255 3.646
H28 -1.624 -0.843 2.839

Bonds of each atom but hydrogen, with their lengths:
O1: N2 2.311
N2: O1 2.311, O3 2.317, C4 2.740
O3: N2 2.317
C4: N2 2.740, C5 2.524, H19 2.034
C5: C4 2.524, C6 2.728, H20 2.043
C6: C5 2.728, C7 2.555, H21 2.046
C7: C6 2.555, C8 2.736, H22 2.046
C8: C7 2.736, C9 2.548, H23 2.045
C9: C8 2.548, C10 2.775, H24 2.048
C10: C9 2.775, C11 2.647, C18 2.645
C11: C10 2.647, C12 2.618, H25 2.043
C12: C11 2.618, C13 2.620, H26 2.039
C13: C12 2.620, N14 2.775, C17 2.618
N14: C13 2.775, O15 2.308, O16 2.310
O15: N14 2.308
O16: N14 2.310
C17: C13 2.618, C18 2.622, H27 2.037
C18: C10 2.645, C17 2.622, H28 2.040

Double bonds: O1=N2, C4=C5, C6=C7, C8=C9, N14=O15
Aromatic bonds: C10:C11, C10:C18, C11:C12, C12:C13, C13:C17, C17:C18

C4=C5 E: N2 and C6 on opposite sides
C6=C7 Z: C5 and C8 on the same side
C8=C9 Z: C7 and C10 on the same side

SMILES: O=[N+]([O-])/C=C/C=C\C=C/c1ccc([N+](=O)[O-])cc1


atom x y z
C1 -2.374 -1.331 -5.499
C2 -0.901 -1.603 -3.084
O3 1.355 -2.009 -3.107
C4 -2.397 -1.373 -0.661
C5 -0.767 -1.072 1.680
N6 0.654 1.293 1.640
C7 -0.919 3.469 2.193
C8 2.831 1.238 3.212
C9 4.942 0.010 2.559
O10 5.320 -1.305 0.410
H11 -1.231 -1.922 -7.096
H12 -2.899 0.650 -5.730
H13 -4.118 -2.421 -5.419
H14 -3.749 0.169 -0.867
H15 -3.540 -3.088 -0.504
H16 0.582 -2.623 1.758
H17 -1.959 -1.205 3.379
H18 0.206 5.180 2.019
H19 -1.716 3.394 4.113
H20 -2.473 3.596 0.854
H21 2.768 2.218 5.011
H22 6.554 -0.035 3.807
H23 3.832 -1.236 -0.664

Bonds of each atom but hydrogen, with their lengths:
C1: C2 2.842, H11 2.051, H12 2.062, H13 2.058
C2: C1 2.842, O3 2.292, C4 2.857
O3: C2 2.292
C4: C2 2.857, C5 2.868, H14 2.061, H15 2.067
C5: C4 2.868, N6 2.759, H16 2.057, H17 2.080
N6: C5 2.759, C7 2.741, C8 2.686
C7: N6 2.741, H18 2.055, H19 2.080, H20 2.055
C8: N6 2.686, C9 2.528, H21 2.050
C9: C8 2.528, O10 2.548, H22 2.039
O10: C9 2.548, H23 1.836

Double bonds: C2=O3, C8=C9

C8=C9 Z: N6 and O10 on the same side

SMILES: CC(=O)CCN(C)/C=C\O


atom x y z
N1 2.348 3.653 3.462
C2 3.892 2.211 2.014
O3 6.095 2.729 1.626
C4 2.659 -0.119 0.810
C5 0.441 -1.126 2.256
C6 -1.892 -1.284 1.316
C7 -2.575 -0.544 -1.331
C8 -3.770 -2.763 -2.718
F9 -6.012 -3.443 -1.538
C10 -0.342 0.394 -2.801
C11 1.989 0.559 -1.865
H12 0.503 3.253 3.614
H13 3.017 5.297 4.129
H14 4.175 -1.518 0.782
H15 0.797 -1.750 4.173
H16 -3.401 -2.047 2.468
H17 -4.022 0.936 -1.272
H18 -4.215 -2.259 -4.666
H19 -2.521 -4.400 -2.695
H20 -0.682 0.954 -4.742
H21 3.520 1.262 -3.024

Bonds of each atom but hydrogen, with their lengths:
N1: C2 2.561, H12 1.894, H13 1.896
C2: N1 2.561, O3 2.296, C4 2.898
O3: C2 2.296
C4: C2 2.898, C5 2.833, C11 2.840, H14 2.063
C5: C4 2.833, C6 2.520, H15 2.047
C6: C5 2.520, C7 2.832, H16 2.046
C7: C6 2.832, C8 2.877, C10 2.833, H17 2.071
C8: C7 2.877, F9 2.623, H18 2.061, H19 2.059
F9: C8 2.623
C10: C7 2.833, C11 2.517, H20 2.049
C11: C4 2.840, C10 2.517, H21 2.045

Double bonds: C2=O3, C5=C6, C10=C11

C7 [C@H]: H17, C8, C10 anticlockwise seen from C6

SMILES: NC(=O)[C@H]1C=C[C@H](CF)C=C1


atom x y z
C1 -2.076 5.093 1.402
C2 0.208 4.949 0.364
C3 1.621 2.513 0.098
O4 0.285 0.474 1.095
C5 1.792 -1.232 2.520
C6 0.253 -3.283 3.698
C7 -2.112 -4.025 3.236
C8 -3.968 -2.943 1.379
C9 -2.910 -2.513 -1.231
O10 -1.224 -3.727 -2.173
O11 -4.111 -0.633 -2.405
S12 2.264 2.129 -3.288
C13 3.866 -0.777 -3.552
O14 3.969 4.142 -3.924
O15 -0.085 1.901 -4.634
H16 -3.031 6.890 1.552
H17 -3.023 3.431 2.108
H18 1.156 6.600 -0.380
H19 3.510 2.674 0.930
H20 2.760 -0.180 4.018
H21 3.245 -2.087 1.320
H22 1.296 -4.322 5.124
H23 -2.796 -5.591 4.357
H24 -4.750 -1.163 2.052
H25 -5.559 -4.238 1.168
H26 -3.100 -0.156 -3.860
H27 5.576 -0.709 -2.415
H28 4.351 -0.926 -5.545
H29 2.589 -2.292 -3.010

Bonds of each atom but hydrogen, with their lengths:
C1: C2 2.513, H16 2.041, H17 2.039
C2: C1 2.513, C3 2.829, H18 2.044
C3: C2 2.829, O4 2.634, S12 3.468, H19 2.070
O4: C3 2.634, C5 2.686
C5: O4 2.686, C6 2.822, H20 2.071, H21 2.069
C6: C5 2.822, C7 2.521, H22 2.050
C7: C6 2.521, C8 2.840, H23 2.044
C8: C7 2.840, C9 2.849, H24 2.057, H25 2.062
C9: C8 2.849, O10 2.281, O11 2.521
O10: C9 2.281
O11: C9 2.521, H26 1.835
S12: C3 3.468, C13 3.329, O14 2.714, O15 2.717
C13: S12 3.329, H27 2.055, H28 2.057, H29 2.054
O14: S12 2.714
O15: S12 2.717

Double bonds: C1=C2, C6=C7, C9=O10, S12=O14, S12=O15

C3 [C@@H]: H19, O4, S12 clockwise seen from C2
C6=C7 Z: C5 and C8 on the same side

SMILES: C=C[C@@H](OC/C=C\CC(=O)O)S(C)(=O)=O


atom x y z
C1 0.311 3.155 -5.620
O2 0.709 0.626 -4.805
C3 -0.679 -0.091 -2.646
O4 -3.292 0.171 -3.073
C5 0.022 -2.860 -2.221
C6 -1.235 -4.141 0.054
C7 -1.745 -6.915 -0.550
C8 0.365 -3.954 2.447
C9 -0.027 1.556 -0.394
C10 2.514 2.082 0.087
C11 3.214 3.481 2.186
C12 1.329 4.342 3.794
N13 2.049 5.817 6.031
O14 0.356 6.571 7.408
O15 4.299 6.201 6.380
C16 -1.206 3.866 3.359
C17 -1.876 2.463 1.239
H18 -1.693 3.546 -5.874
H19 1.285 3.330 -7.417
H20 1.102 4.509 -4.280
H21 -3.726 -0.989 -4.404
H22 -0.510 -3.828 -3.969
H23 2.076 -2.996 -2.086
H24 -3.048 -3.215 0.392
H25 -2.621 -7.870 1.050
H26 0.022 -7.893 -0.979
H27 -2.990 -7.114 -2.180
H28 -0.589 -4.877 4.024
H29 2.175 -4.905 2.162
H30 0.748 -2.008 2.987
H31 3.940 1.392 -1.203
H32 5.163 3.908 2.597
H33 -2.605 4.579 4.657
H34 -3.839 2.068 0.852

Bonds of each atom but hydrogen, with their lengths:
C1: O2 2.687, H18 2.058, H19 2.051, H20 2.063
O2: C1 2.687, C3 2.665
C3: O2 2.665, O4 2.661, C5 2.888, C9 2.865
O4: C3 2.661, H21 1.818
C5: C3 2.888, C6 2.898, H22 2.068, H23 2.063
C6: C5 2.898, C7 2.884, C8 2.885, H24 2.064
C7: C6 2.884, H25 2.059, H26 2.065, H27 2.061
C8: C6 2.885, H28 2.061, H29 2.064, H30 2.056
C9: C3 2.865, C10 2.639, C17 2.628
C10: C9 2.639, C11 2.618, H31 2.043
C11: C10 2.618, C12 2.623, H32 2.037
C12: C11 2.623, N13 2.775, C16 2.616
N13: C12 2.775, O14 2.309, O15 2.309
O14: N13 2.309
O15: N13 2.309
C16: C12 2.616, C17 2.629, H33 2.037
C17: C9 2.628, C16 2.629, H34 2.039

Double bond: N13=O14
Aromatic bonds: C9:C10, C9:C17, C10:C11, C11:C12, C12:C16, C16:C17

SMILES: CO[C@@](O)(CC(C)C)c1ccc([N+](=O)[O-])cc1